Molecules relaxed and distorted, calculated positions (Å). Atoms in the order of the SMILES, hydrogens last

## C#CCCC(=S)c1ccc(Cl)cc1

Relaxed:
Positions:
C1 0.684 -4.321 1.416
C2 0.365 -3.162 1.509
C3 -0.037 -1.761 1.578
C4 -1.096 -1.424 0.513
C5 -1.398 0.053 0.520
S6 -2.637 0.607 1.429
C7 -0.515 0.946 -0.260
C8 -0.794 2.315 -0.367
C9 0.028 3.161 -1.088
C10 1.158 2.644 -1.714
Cl11 2.191 3.695 -2.613
C12 1.464 1.293 -1.629
C13 0.626 0.453 -0.909
H14 0.968 -5.342 1.347
H15 -0.450 -1.540 2.563
H16 0.842 -1.127 1.452
H17 -0.746 -1.750 -0.466
H18 -2.008 -1.970 0.743
H19 -1.672 2.704 0.128
H20 -0.197 4.214 -1.172
H21 2.343 0.907 -2.122
H22 0.881 -0.595 -0.856

1.772 eV higher:
Positions:
C1 0.684 -4.321 1.416
C2 0.365 -3.162 1.509
C3 0.087 -1.825 1.282
C4 -1.096 -1.424 0.513
C5 -1.398 0.053 0.520
S6 -2.637 0.607 1.429
C7 -0.515 0.946 -0.260
C8 -0.794 2.315 -0.367
C9 0.028 3.161 -1.088
C10 1.158 2.644 -1.714
Cl11 2.191 3.695 -2.613
C12 1.464 1.293 -1.629
C13 0.626 0.453 -0.909
H14 0.968 -5.342 1.347
H15 -0.450 -1.540 2.563
H16 0.842 -1.127 1.452
H17 -0.746 -1.750 -0.466
H18 -2.008 -1.970 0.743
H19 -1.672 2.704 0.128
H20 -0.197 4.214 -1.172
H21 2.343 0.907 -2.122
H22 0.881 -0.595 -0.856

## CC(C)C[C@H](O)[C@@H](O)[S@@](C)=O

Relaxed:
Positions:
C1 -0.132 0.484 2.888
C2 0.687 -0.533 2.104
C3 2.038 -0.758 2.771
C4 0.898 -0.102 0.655
C5 -0.385 0.067 -0.136
O6 -1.104 -1.154 -0.085
C7 -0.094 0.385 -1.611
O8 0.362 -0.744 -2.282
S9 -1.671 1.042 -2.307
C10 -1.253 0.871 -4.035
O11 -2.702 -0.004 -2.009
H12 -0.229 0.177 3.930
H13 -1.137 0.599 2.485
H14 0.355 1.462 2.874
H15 0.141 -1.478 2.089
H16 2.614 0.169 2.797
H17 1.915 -1.102 3.798
H18 2.627 -1.503 2.234
H19 1.441 0.849 0.635
H20 1.521 -0.839 0.142
H21 -0.984 0.882 0.285
H22 -1.930 -1.003 -0.576
H23 0.635 1.190 -1.719
H24 -0.070 -1.492 -1.844
H25 -2.141 1.144 -4.598
H26 -0.434 1.550 -4.266
H27 -0.967 -0.161 -4.221

1.347 eV higher:
Positions:
C1 -0.106 0.453 2.831
C2 0.703 -0.596 2.071
C3 1.993 -0.795 2.793
C4 0.923 -0.128 0.639
C5 -0.339 0.105 -0.108
O6 -1.123 -1.164 -0.179
C7 -0.049 0.353 -1.587
O8 0.407 -0.762 -2.277
S9 -1.673 1.088 -2.247
C10 -1.284 0.860 -4.105
O11 -2.751 -0.003 -1.986
H12 -0.277 0.105 3.964
H13 -1.195 0.578 2.520
H14 0.350 1.454 2.876
H15 0.129 -1.465 2.132
H16 2.610 0.213 2.765
H17 1.923 -1.092 3.809
H18 2.562 -1.474 2.307
H19 1.459 0.829 0.630
H20 1.467 -0.903 0.180
H21 -1.020 0.886 0.258
H22 -1.969 -0.947 -0.553
H23 0.576 1.192 -1.760
H24 -0.090 -1.528 -1.807
H25 -2.198 1.125 -4.561
H26 -0.547 1.594 -4.241
H27 -0.937 -0.211 -4.229

## CP(C)[C@H]1C(=O)OC[C@@H]1C(=O)O

Relaxed:
Positions:
C1 -1.943 -0.985 -1.972
P2 -0.955 0.449 -1.406
C3 -2.038 1.039 -0.042
C4 0.307 -0.440 -0.374
C5 1.355 -1.115 -1.235
O6 1.189 -1.750 -2.234
O7 2.592 -0.899 -0.716
C8 2.504 -0.207 0.528
C9 1.126 0.481 0.520
C10 0.591 0.604 1.922
O11 -0.070 -0.222 2.491
O12 0.985 1.756 2.497
H13 -2.823 -0.616 -2.497
H14 -2.263 -1.611 -1.136
H15 -1.346 -1.578 -2.660
H16 -2.297 0.242 0.656
H17 -2.950 1.439 -0.483
H18 -1.556 1.852 0.502
H19 -0.176 -1.212 0.234
H20 2.577 -0.932 1.340
H21 3.329 0.494 0.584
H22 1.221 1.474 0.082
H23 0.642 1.744 3.400

2.530 eV higher:
Positions:
C1 -2.005 -1.059 -1.943
P2 -0.918 0.487 -1.469
C3 -2.077 0.991 -0.086
C4 0.304 -0.389 -0.364
C5 1.319 -1.077 -1.207
O6 1.124 -1.758 -2.192
O7 2.587 -0.809 -0.780
C8 2.564 -0.193 0.536
C9 1.114 0.424 0.582
C10 0.499 0.563 1.993
O11 -0.016 -0.170 2.539
O12 0.919 1.743 2.456
H13 -2.885 -0.668 -2.425
H14 -2.317 -1.651 -1.200
H15 -1.388 -1.547 -2.664
H16 -2.279 0.288 0.675
H17 -2.980 1.496 -0.472
H18 -1.464 1.887 0.404
H19 -0.153 -1.139 0.302
H20 2.630 -0.875 1.303
H21 3.325 0.548 0.558
H22 1.204 1.493 0.085
H23 0.596 1.724 3.377

## OC/C=C/C=C\C=C/Cl

0.199 eV higher:
Positions:
O1 -1.863 3.526 -0.521
C2 -2.132 2.100 -0.506
C3 -1.001 1.322 -1.030
C4 -0.388 0.361 -0.357
C5 0.710 -0.390 -0.868
C6 1.414 -1.359 -0.226
C7 1.120 -1.827 1.102
C8 1.782 -2.782 1.754
Cl9 3.159 -3.675 1.055
H10 -1.044 3.662 -0.010
H11 -2.416 1.812 0.508
H12 -3.015 1.994 -1.142
H13 -0.637 1.596 -2.092
H14 -0.711 0.161 0.642
H15 1.032 -0.160 -1.903
H16 2.219 -1.875 -0.742
H17 0.288 -1.416 1.681
H18 1.539 -3.140 2.726

Relaxed:
Positions:
O1 -1.865 3.527 -0.520
C2 -2.149 2.134 -0.521
C3 -1.008 1.332 -1.054
C4 -0.381 0.376 -0.353
C5 0.731 -0.389 -0.878
C6 1.402 -1.371 -0.238
C7 1.123 -1.840 1.100
C8 1.796 -2.803 1.742
Cl9 3.134 -3.653 1.063
H10 -1.059 3.659 -0.016
H11 -2.413 1.785 0.482
H12 -3.027 2.023 -1.156
H13 -0.675 1.572 -2.059
H14 -0.728 0.164 0.652
H15 1.043 -0.138 -1.885
H16 2.220 -1.854 -0.756
H17 0.307 -1.396 1.654
H18 1.550 -3.125 2.741